# Calculated conformers (gas phase, atoms numbered as in the SMILES, hydrogens last, ±0.1 kcal/mol)

## CC(C)c1csc(C(C)C)n1

conformer	shape	energy above the lowest (kcal/mol)
1	C1-C2-C4-C5 -119°; S6-C7-C8-C9 118°	0.00
2	C1-C2-C4-C5 -118°; S6-C7-C8-C9 62°	0.37
3	C1-C2-C4-C5 62°; S6-C7-C8-C9 118°	1.57
4	C1-C2-C4-C5 -62°; S6-C7-C8-C9 -62°	1.92

## CC(C)c1csc(C(N)=O)n1

conformer	shape	energy above the lowest (kcal/mol)
1	C1-C2-C4-C5 118°; S6-C7-C8-N9 -180°; C7-C8-N9-H20 -1°	0.00
2	C1-C2-C4-C5 7°; S6-C7-C8-N9 180°; C7-C8-N9-H20 179°	0.02
3	C1-C2-C4-C5 62°; S6-C7-C8-N9 -179°; C7-C8-N9-H20 -178°	1.25
4	C1-C2-C4-C5 -119°; S6-C7-C8-N9 0°; C7-C8-N9-H20 180°	7.70

## CC(C)c1csc(Cl)n1

conformer	shape	energy above the lowest (kcal/mol)
1	C1-C2-C4-C5 119°	0.00
2	C1-C2-C4-C5 -62°	1.64

## CC(C)c1csc(F)n1

conformer	shape	energy above the lowest (kcal/mol)
1	C1-C2-C4-C5 118°	0.00
2	C1-C2-C4-C5 62°	1.83

## CC(C)c1csc(O)n1

conformer	shape	energy above the lowest (kcal/mol)
1	C1-C2-C4-C5 118°; S6-C7-O8-H18 179°	0.00
2	C1-C2-C4-C5 63°; S6-C7-O8-H18 180°	1.76
3	C1-C2-C4-C5 118°; S6-C7-O8-H18 0°	3.67
4	C1-C2-C4-C5 63°; S6-C7-O8-H18 0°	5.57

## CC(C)c1csc([N+](=O)[O-])n1

conformer	shape	energy above the lowest (kcal/mol)
1	C1-C2-C4-C5 -118°; S6-C7-N8-O9 -179°	0.00
2	C1-C2-C4-C5 -61°; S6-C7-N8-O9 -180°	1.47